# Heats of reaction, computed (gas phase, 298.15 K, ±3 kJ/mol)

reaction: type; heat of reaction (kJ/mol)
COc1cc2cccc(N)c2[nH]1 + nitric acid (O[N+](=O)[O-]) = COc1cc2ccc([N+](=O)[O-])c(N)c2[nH]1 + water (O): nitration of the aromatic ring with nitric acid; -143.8
COC(=O)CC(=O)OCCN + water (O) = methanol (CO) + NCCOC(=O)CC(=O)O: hydrolysis of the C(=O)-O bond; 19.1
CSCCCO[N+](=O)[O-] + chlorine (ClCl) = CSCCC(Cl)O[N+](=O)[O-] + hydrogen chloride (Cl): chlorination of a saturated carbon; -125.3
CCc1cc(S)n[nH]1 + chlorine (ClCl) = CC(Cl)c1cc(S)n[nH]1 + hydrogen chloride (Cl): chlorination of a saturated carbon; -123.9